## Computed dissociation curves of water, O and methanol, CO, H···O (gas phase, molecules kept rigid in the shapes that they have in contact, zero with the same shapes far apart, ±0.004 eV)

distance (Å): interaction energy (eV)
1.51: -0.053
1.71: -0.216
1.91: -0.250
2.11: -0.232
2.31: -0.199
2.61: -0.148
2.91: -0.108
3.41: -0.065
3.91: -0.042
4.91: -0.020
5.91: -0.010
7.91: -0.004